## Computed electron affinities of radicals (gas phase, 298.15 K, ±2 kJ/mol)

radical	anion	electron affinity (kJ/mol)
NCC1=CC=C(C2CC2)[N]1	NCc1ccc(C2CC2)[n-]1	194.6
[NH]Cc1cccnc1Cc1ccccc1	[NH-]Cc1cccnc1Cc1ccccc1	134.6
C=CCSCC[NH]	C=CCSCC[NH-]	96.2
N#C[CH]C1C=CCCC1CO	N#C[CH-]C1C=CCCC1CO	170.4
N#CCC1C=CCCC1C[O]	N#CCC1C=CCCC1C[O-]	245.2
[NH]Cc1cc(F)no1	[NH-]Cc1cc(F)no1	143.5